## Heats of reaction (calculated, gas phase, 298.15 K, from a machine-learned potential, ±0.03 eV)

reaction: type, ΔH (eV)
CC(Cl)C1COC(Cl)C1 + Cl = CCC1COC(Cl)C1 + ClCl: reverse of the chlorination of a saturated carbon, 1.357
CCC1C=COC1 + Cl = CCC1COC(Cl)C1: reverse of the loss of hydrogen chloride, -0.716
CCC1COC(O)C1 + Cl = CCC1COC(Cl)C1 + O: reverse of the exchange of chlorine for hydroxyl, -0.032
CCC1COC(Cl)(Cl)C1 + Cl = CCC1COC(Cl)C1 + ClCl: reverse of the chlorination of a saturated carbon, 1.187
CCC1COC(F)(Cl)C1 + Cl = CCC1COC(F)C1 + ClCl: reverse of the chlorination of a saturated carbon, 1.322
CC + CC1COC(F)C1 = CCC1COC(F)C1 + C: reverse of the exchange of groups with methane, -0.116
CCC1(Cl)COC(F)C1 + Cl = CCC1COC(F)C1 + ClCl: reverse of the chlorination of a saturated carbon, 1.299
CCC1COC(Cl)(NC(C)=O)C1 + Cl = CCC1COC(NC(C)=O)C1 + ClCl: reverse of the chlorination of a saturated carbon, 1.442
CC(=O)O + CCC1COC(N)C1 = CCC1COC(NC(C)=O)C1 + O: reverse of the hydrolysis of the C(=O)-N bond, -0.122
CCC1(Cl)COC(NC(C)=O)C1 + Cl = CCC1COC(NC(C)=O)C1 + ClCl: reverse of the chlorination of a saturated carbon, 1.407
CC + CC(=O)NC1CC(C)CO1 = CCC1COC(NC(C)=O)C1 + C: reverse of the exchange of groups with methane, -0.114